## Calculated conformers (gas phase, atoms numbered as in the SMILES, hydrogens last, ±0.1 kcal/mol)

### O=C(C[C@H](O)B(O)O)C[N+](=O)[O-]

| conformer | shape | energy above the lowest (kcal/mol) |
| --- | --- | --- |
| 1 | O1-C2-C3-C4 114°; C2-C3-C4-O5 -60°; C3-C4-O5-H16 78°; C3-C4-B6-O7 -53°; C4-B6-O7-H17 -180°; hydrogen bond O5-H···O11 2.08 Å; hydrogen bond O8-H···O5 2.13 Å | 0.00 |
| 2 | O1-C2-C3-C4 -121°; C2-C3-C4-O5 175°; C3-C4-O5-H16 69°; C3-C4-B6-O7 119°; C4-B6-O7-H17 1°; hydrogen bond O7-H···O5 2.16 Å | 1.38 |
| 3 | O1-C2-C3-C4 -82°; C2-C3-C4-O5 -59°; C3-C4-O5-H16 -120°; C3-C4-B6-O7 -63°; C4-B6-O7-H17 -1°; hydrogen bond O5-H···O8 2.13 Å | 2.97 |
| 4 | O1-C2-C3-C4 -64°; C2-C3-C4-O5 -64°; C3-C4-O5-H16 -67°; C3-C4-B6-O7 148°; C4-B6-O7-H17 2° | 4.24 |
| 5 | O1-C2-C3-C4 45°; C2-C3-C4-O5 -168°; C3-C4-O5-H16 -160°; C3-C4-B6-O7 156°; C4-B6-O7-H17 -179° | 6.08 |

### O=C(C[C@H]1CO1)C[C@@H](O)Br

| conformer | shape | energy above the lowest (kcal/mol) |
| --- | --- | --- |
| 1 | O1-C2-C3-C4 -117°; C2-C3-C4-C5 -151°; O1-C2-C7-C8 36°; C2-C7-C8-O9 -58°; C7-C8-O9-H19 44°; hydrogen bond O9-H···O1 1.91 Å | 0.00 |
| 2 | O1-C2-C3-C4 2°; C2-C3-C4-C5 92°; O1-C2-C7-C8 44°; C2-C7-C8-O9 -59°; C7-C8-O9-H19 41°; hydrogen bond O9-H···O1 1.91 Å | 0.42 |
| 3 | O1-C2-C3-C4 90°; C2-C3-C4-C5 -40°; O1-C2-C7-C8 46°; C2-C7-C8-O9 -60°; C7-C8-O9-H19 40°; hydrogen bond O9-H···O1 1.92 Å | 0.63 |
| 4 | O1-C2-C3-C4 -101°; C2-C3-C4-C5 93°; O1-C2-C7-C8 36°; C2-C7-C8-O9 -57°; C7-C8-O9-H19 43°; hydrogen bond O9-H···O1 1.89 Å | 1.15 |
| 5 | O1-C2-C3-C4 -102°; C2-C3-C4-C5 -144°; O1-C2-C7-C8 -142°; C2-C7-C8-O9 -80°; C7-C8-O9-H19 19°; hydrogen bond O9-H···O6 1.79 Å | 1.98 |

### O=C(C[C@H](O)C(=O)O)CC(F)(F)F

| conformer | shape | energy above the lowest (kcal/mol) |
| --- | --- | --- |
| 1 | O1-C2-C3-C4 -32°; C2-C3-C4-O5 66°; C3-C4-O5-H17 -48°; C3-C4-C6-O7 -29°; C4-C6-O8-H18 -7°; hydrogen bond O5-H···O1 1.99 Å; hydrogen bond O8-H···O5 2.02 Å | 0.00 |
| 2 | O1-C2-C3-C4 -40°; C2-C3-C4-O5 66°; C3-C4-O5-H17 -44°; C3-C4-C6-O7 -31°; C4-C6-O8-H18 -7°; hydrogen bond O5-H···O1 1.98 Å; hydrogen bond O8-H···O5 2.01 Å | 0.62 |
| 3 | O1-C2-C3-C4 2°; C2-C3-C4-O5 -60°; C3-C4-O5-H17 69°; C3-C4-C6-O7 -49°; C4-C6-O8-H18 -2°; hydrogen bond O5-H···O1 2.11 Å; hydrogen bond O8-H···O5 1.90 Å | 0.76 |
| 4 | O1-C2-C3-C4 8°; C2-C3-C4-O5 -64°; C3-C4-O5-H17 67°; C3-C4-C6-O7 -48°; C4-C6-O8-H18 -2°; hydrogen bond O5-H···O1 2.12 Å; hydrogen bond O8-H···O5 1.90 Å | 0.78 |

### O=C(C[C@H](O)C(F)(F)F)CC(F)(F)F

| conformer | shape | energy above the lowest (kcal/mol) |
| --- | --- | --- |
| 1 | O1-C2-C3-C4 6°; C2-C3-C4-O5 -65°; C3-C4-O5-H18 69°; C3-C4-C6-F7 -60°; O1-C2-C10-C11 131°; hydrogen bond O5-H···O1 2.15 Å | 0.00 |
| 2 | O1-C2-C3-C4 1°; C2-C3-C4-O5 -64°; C3-C4-O5-H18 71°; C3-C4-C6-F7 60°; O1-C2-C10-C11 -2°; hydrogen bond O5-H···O1 2.18 Å | 0.37 |
| 3 | O1-C2-C3-C4 -47°; C2-C3-C4-O5 55°; C3-C4-O5-H18 -36°; C3-C4-C6-F7 179°; O1-C2-C10-C11 -117°; hydrogen bond O5-H···O1 1.92 Å | 0.39 |
| 4 | O1-C2-C3-C4 -69°; C2-C3-C4-O5 -63°; C3-C4-O5-H18 174°; C3-C4-C6-F7 55°; O1-C2-C10-C11 -108° | 0.68 |
| 5 | O1-C2-C3-C4 -73°; C2-C3-C4-O5 -63°; C3-C4-O5-H18 172°; C3-C4-C6-F7 175°; O1-C2-C10-C11 0° | 0.87 |

### O=C(C[C@H](O)C1CC1)CC(F)(F)F

| conformer | shape | energy above the lowest (kcal/mol) |
| --- | --- | --- |
| 1 | O1-C2-C3-C4 -78°; C2-C3-C4-O5 -60°; C3-C4-O5-H17 -173°; C3-C4-C6-C7 -89°; O1-C2-C9-C10 -105° | 0.00 |
| 2 | O1-C2-C3-C4 135°; C2-C3-C4-O5 -51°; C3-C4-O5-H17 -168°; C3-C4-C6-C7 -89°; O1-C2-C9-C10 112° | 0.59 |
| 3 | O1-C2-C3-C4 -22°; C2-C3-C4-O5 64°; C3-C4-O5-H17 -60°; C3-C4-C6-C7 -85°; O1-C2-C9-C10 97°; hydrogen bond O5-H···O1 2.10 Å | 0.59 |
| 4 | O1-C2-C3-C4 -41°; C2-C3-C4-O5 62°; C3-C4-O5-H17 -46°; C3-C4-C6-C7 163°; O1-C2-C9-C10 101°; hydrogen bond O5-H···O1 1.99 Å | 0.79 |

### O=C(C[C@H](O)CCO)C[C@H]1CO1

| conformer | shape | energy above the lowest (kcal/mol) |
| --- | --- | --- |
| 1 | O1-C2-C3-C4 10°; C2-C3-C4-O5 -60°; C3-C4-O5-H16 62°; C3-C4-C6-C7 180°; C4-C6-C7-O8 -74°; hydrogen bond O5-H···O1 2.05 Å; hydrogen bond O8-H···O5 1.98 Å | 0.00 |
| 2 | O1-C2-C3-C4 -31°; C2-C3-C4-O5 62°; C3-C4-O5-H16 -51°; C3-C4-C6-C7 -175°; C4-C6-C7-O8 -69°; hydrogen bond O5-H···O1 1.97 Å; hydrogen bond O8-H···O5 2.01 Å | 2.16 |
| 3 | O1-C2-C3-C4 4°; C2-C3-C4-O5 -165°; C3-C4-O5-H16 -168°; C3-C4-C6-C7 -168°; C4-C6-C7-O8 -60°; hydrogen bond O5-H···O8 1.97 Å | 2.59 |
| 4 | O1-C2-C3-C4 -1°; C2-C3-C4-O5 -167°; C3-C4-O5-H16 -168°; C3-C4-C6-C7 -168°; C4-C6-C7-O8 -60°; hydrogen bond O5-H···O8 1.97 Å | 2.97 |
| 5 | O1-C2-C3-C4 8°; C2-C3-C4-O5 -62°; C3-C4-O5-H16 62°; C3-C4-C6-C7 -178°; C4-C6-C7-O8 179°; hydrogen bond O5-H···O1 2.09 Å | 2.99 |